## Geometry (computed, isolated molecules, Å, at the energy minimum)

### NC[C@@H]1CC[C@@H](Cl)CC1, C7H14ClN

23
C7H14ClN
N 2.39 -0.61 -1.82
C 0.97 -0.95 -1.66
C 0.44 -0.47 -0.32
C -0.99 -0.95 -0.10
C -1.54 -0.49 1.25
C -1.44 1.02 1.37
Cl -2.06 1.54 2.97
C -0.02 1.51 1.18
C 0.52 1.04 -0.17
H 2.70 -0.83 -2.75
H 2.95 -1.17 -1.19
H 0.42 -0.44 -2.45
H 0.77 -2.02 -1.76
H 1.07 -0.92 0.47
H -1.04 -2.04 -0.16
H -1.62 -0.56 -0.90
H -0.96 -0.94 2.06
H -2.57 -0.80 1.38
H -2.10 1.50 0.64
H 0.02 2.59 1.26
H 0.60 1.10 1.98
H 1.55 1.38 -0.31
H -0.07 1.50 -0.98

Rotational constants (GHz): 3.733, 0.628, 0.563

### O=C(O)[C@@H]1CC[C@H](CO)CC1, C8H14O3

25
C8H14O3
O 0.67 1.58 -2.39
C -0.42 1.14 -2.13
O -1.19 0.54 -3.06
C -1.11 1.20 -0.78
C -0.20 1.79 0.28
C 0.93 0.84 0.68
C 0.40 -0.53 1.10
C 1.54 -1.45 1.45
O 1.01 -2.68 1.92
C -0.48 -1.12 -0.01
C -1.63 -0.18 -0.36
H -0.68 0.57 -3.88
H -1.97 1.86 -0.94
H -0.81 2.01 1.16
H 0.22 2.73 -0.07
H 1.61 0.72 -0.17
H 1.50 1.28 1.50
H -0.22 -0.41 1.99
H 2.17 -0.98 2.21
H 2.16 -1.62 0.56
H 1.74 -3.27 2.13
H 0.14 -1.29 -0.90
H -0.86 -2.09 0.30
H -2.26 -0.61 -1.14
H -2.26 -0.04 0.53

Rotational constants (GHz): 2.006, 0.655, 0.613

### O=C(O)[C@@H]1CC[C@@H](CO)CC1, C8H14O3

25
C8H14O3
O 2.25 1.12 2.75
C 2.31 0.27 1.90
O 3.48 -0.35 1.59
C 1.18 -0.22 1.04
C 1.37 0.25 -0.41
C 0.22 -0.23 -1.28
C -1.13 0.24 -0.75
C -2.27 -0.25 -1.61
O -2.10 0.27 -2.92
C -1.31 -0.23 0.70
C -0.16 0.25 1.59
H 4.15 0.05 2.16
H 1.22 -1.31 1.05
H 1.42 1.34 -0.42
H 2.33 -0.12 -0.79
H 0.23 -1.32 -1.32
H 0.36 0.13 -2.31
H -1.14 1.33 -0.76
H -3.22 0.07 -1.18
H -2.26 -1.35 -1.63
H -2.84 -0.02 -3.45
H -1.35 -1.32 0.71
H -2.26 0.14 1.09
H -0.16 1.34 1.63
H -0.30 -0.11 2.61

Rotational constants (GHz): 2.840, 0.523, 0.471

### O=C(O)[C@@H]1CC[C@H](Cc2ccccc2)CC1, C14H18O2

34
C14H18O2
O -2.10 -1.21 2.45
C -2.57 -0.98 1.36
O -3.85 -0.55 1.21
C -1.86 -1.09 0.04
C -0.54 -1.83 0.19
C 0.16 -1.95 -1.16
C 0.35 -0.64 -1.92
C 1.62 0.15 -1.55
C 1.69 0.81 -0.19
C 1.26 2.12 -0.02
C 1.30 2.73 1.23
C 1.78 2.03 2.33
C 2.24 0.73 2.17
C 2.20 0.13 0.91
C -0.94 0.20 -1.91
C -1.62 0.30 -0.55
H -4.21 -0.48 2.10
H -2.53 -1.64 -0.63
H -0.71 -2.82 0.61
H 0.08 -1.29 0.91
H -0.45 -2.62 -1.79
H 1.12 -2.45 -1.04
H 0.52 -0.91 -2.97
H 2.47 -0.53 -1.65
H 1.75 0.93 -2.31
H 0.89 2.68 -0.87
H 0.95 3.75 1.35
H 1.81 2.50 3.31
H 2.63 0.18 3.01
H 2.56 -0.89 0.79
H -1.65 -0.27 -2.60
H -0.74 1.20 -2.30
H -1.01 0.87 0.15
H -2.57 0.83 -0.65

Rotational constants (GHz): 0.699, 0.430, 0.344

### O=C(O)[C@@H]1CC[C@@H](Cc2ccccc2)CC1, C14H18O2

34
C14H18O2
O 1.22 -0.03 4.78
C 0.76 -0.91 4.11
O 0.05 -1.93 4.64
C 0.86 -1.03 2.61
C 2.02 -0.21 2.07
C 2.08 -0.30 0.55
C 0.78 0.14 -0.10
C 0.87 0.03 -1.63
C -0.36 0.53 -2.34
C -1.29 -0.34 -2.88
C -2.44 0.13 -3.50
C -2.67 1.50 -3.60
C -1.74 2.39 -3.07
C -0.59 1.91 -2.45
C -0.39 -0.67 0.46
C -0.46 -0.57 1.98
H 0.00 -1.76 5.59
H 1.01 -2.08 2.37
H 1.89 0.83 2.37
H 2.96 -0.55 2.51
H 2.29 -1.33 0.25
H 2.91 0.31 0.17
H 0.61 1.20 0.15
H 1.03 -1.02 -1.89
H 1.75 0.58 -1.97
H -1.12 -1.41 -2.81
H -3.16 -0.57 -3.92
H -3.56 1.87 -4.08
H -1.90 3.45 -3.14
H 0.13 2.60 -2.04
H -1.33 -0.33 0.02
H -0.26 -1.71 0.16
H -0.65 0.46 2.27
H -1.28 -1.18 2.36

Rotational constants (GHz): 1.348, 0.213, 0.204